Electron affinities of radicals, computed (isolated molecules, 298.15 K, from a machine-learned potential, ±0.5 kcal/mol)

{"radical": "[O]C(=O)COC(=O)CCO", "anion": "O=C([O-])COC(=O)CCO", "electron_affinity_kcal_per_mol": 99.1}
{"radical": "O=C(O)[CH]OC(=O)CCO", "anion": "O=C(O)[CH-]OC(=O)CCO", "electron_affinity_kcal_per_mol": 50.9}
{"radical": "O=C(O)COC(=O)[CH]CO", "anion": "O=C(O)COC(=O)[CH-]CO", "electron_affinity_kcal_per_mol": 51.3}
{"radical": "[O]CCC(=O)OCC(=O)O", "anion": "O=C(O)COC(=O)CC[O-]", "electron_affinity_kcal_per_mol": 56.9}
{"radical": "[O]C(=O)COC(=O)CF", "anion": "O=C([O-])COC(=O)CF", "electron_affinity_kcal_per_mol": 93.7}
{"radical": "O=C(O)[CH]OC(=O)CF", "anion": "O=C(O)[CH-]OC(=O)CF", "electron_affinity_kcal_per_mol": 51.4}
{"radical": "O=C(O)COC(=O)[CH]F", "anion": "O=C(O)COC(=O)[CH-]F", "electron_affinity_kcal_per_mol": 62.1}
{"radical": "O=C[CH]C(=O)OCC1CC1", "anion": "O=C[CH-]C(=O)OCC1CC1", "electron_affinity_kcal_per_mol": 66.4}
{"radical": "O=C[CH]C(=O)OCF", "anion": "O=C[CH-]C(=O)OCF", "electron_affinity_kcal_per_mol": 73.7}
{"radical": "O=C[CH]C(=O)OCO", "anion": "O=C[CH-]C(=O)OCO", "electron_affinity_kcal_per_mol": 75.9}
{"radical": "O=C[CH]C(=O)OCc1ccccc1", "anion": "O=C[CH-]C(=O)OCc1ccccc1", "electron_affinity_kcal_per_mol": 68.6}